**Electron affinities of radicals, computed (isolated molecules, 298.15 K, ±0.5 kcal/mol)**

radical                        anion                           electron affinity (kcal/mol)
[C]#Cc1cc(OC)cc(C(N)=O)c1      [C-]#Cc1cc(OC)cc(C(N)=O)c1      79.1
C#Cc1cc(OC)cc(C([NH])=O)c1     C#Cc1cc(OC)cc(C([NH-])=O)c1     74.0
[C]#CC(C)(C)CCO                [C-]#CC(C)(C)CCO                78.0
C#CC(C)(C)CC[O]                C#CC(C)(C)CC[O-]                47.6
[CH2]C(=O)NN1CCOC(C(F)(F)F)C1  [CH2-]C(=O)NN1CCOC(C(F)(F)F)C1  46.5
CC(=O)[N]N1CCOC(C(F)(F)F)C1    CC(=O)[N-]N1CCOC(C(F)(F)F)C1    53.5
[NH]C(=S)NOC(F)(F)F            [NH-]C(=S)NOC(F)(F)F            78.8
NC(=S)[N]OC(F)(F)F             NC(=S)[N-]OC(F)(F)F             72.7